## Calculated conformers (gas phase, atoms numbered as in the SMILES, hydrogens last, machine-learned potential, ±0.1 kcal/mol)

### C[C@H](C=[N+]=[N-])CC[N+](=O)[O-]

conformer	shape	relative energy (kcal/mol)
1	C1-C2-C3-N4 -78°; C1-C2-C6-C7 -175°; C2-C6-C7-N8 60°; C6-C7-N8-O9 57°	0.00
2	C1-C2-C3-N4 -29°; C1-C2-C6-C7 -59°; C2-C6-C7-N8 -57°; C6-C7-N8-O9 -62°	0.69
3	C1-C2-C3-N4 129°; C1-C2-C6-C7 -176°; C2-C6-C7-N8 180°; C6-C7-N8-O9 81°	0.85
4	C1-C2-C3-N4 -93°; C1-C2-C6-C7 -58°; C2-C6-C7-N8 -58°; C6-C7-N8-O9 112°	1.08
5	C1-C2-C3-N4 -37°; C1-C2-C6-C7 -175°; C2-C6-C7-N8 179°; C6-C7-N8-O9 -91°	1.32

### C[C@H](CCBr)C(=O)O

conformer	shape	relative energy (kcal/mol)
1	C1-C2-C3-C4 175°; C2-C3-C4-Br5 -64°; C1-C2-C6-O7 106°; C2-C6-O8-H17 178°	0.00
2	C1-C2-C3-C4 57°; C2-C3-C4-Br5 60°; C1-C2-C6-O7 109°; C2-C6-O8-H17 178°	0.94
3	C1-C2-C3-C4 173°; C2-C3-C4-Br5 -178°; C1-C2-C6-O7 102°; C2-C6-O8-H17 177°	1.02
4	C1-C2-C3-C4 55°; C2-C3-C4-Br5 61°; C1-C2-C6-O7 14°; C2-C6-O8-H17 -178°	1.08